**Calculated reaction enthalpies from bond strengths (isolated molecules, 298.15 K, bond dissociation enthalpies in kcal/mol, from a machine-learned potential, ±0.5 kcal/mol)**

Clc1cccnn1 + OO (hydrogen peroxide) -> O (water) + Oc1ccc(Cl)nn1; broken H-C in Clc1cccnn1 109.7, O-O in OO (hydrogen peroxide) 50.1; formed H-O in O (water) 118.6, C-O in Oc1ccc(Cl)nn1 116.0; ΔH 159.8 - 234.6 = -74.8 kcal/mol